Conformers (calculated, isolated molecules, atoms numbered as in the SMILES, hydrogens last, machine-learned potential, ±0.4 kJ/mol)

CS(=O)(=O)[N@@]1C[C@H]1Br

conformer,shape,relative energy (kJ/mol)
1,C1-S2-N5-C6 107°,0.00
2,C1-S2-N5-C6 -149°,0.97
3,C1-S2-N5-C6 -24°,12.40

C(#C[C@@H]1C[C@@H]2CCC[C@@H]2CS1)c1cc2cccnc2[nH]1

conformer,shape,relative energy (kJ/mol)
1,C2 on C3 equatorial; C6 on C5 equatorial; C8 on C9 axial,0.00
2,differs in other angles,7.63
3,differs in other angles,7.80
4,differs in other angles,9.66
5,differs in other angles,10.11

C(#C[C@@H]1C[C@H]2CCC[C@@H]2CS1)c1cc2cccnc2[nH]1

conformer,shape,relative energy (kJ/mol)
1,C2 on C3 axial; C6 on C5 equatorial; C8 on C9 equatorial,0.00
2,differs in other angles,27.74

C(#C[C@@H]1C[C@H]2CCC[C@H]2CS1)c1cc2cccnc2[nH]1

conformer,shape,relative energy (kJ/mol)
1,C2 on C3 axial; C6 on C5 equatorial; C8 on C9 axial,0.00
2,C2 on C3 equatorial; C6 on C5 axial; C8 on C9 equatorial,5.73
3,differs in other angles,9.31
4,differs in other angles,11.94
5,differs in other angles,19.18

CC(=O)OCC(=N)Cl

conformer,shape,relative energy (kJ/mol)
1,C1-C2-O4-C5 -173°; C2-O4-C5-C6 78°; O4-C5-C6-N7 0°,0.00
2,C1-C2-O4-C5 179°; C2-O4-C5-C6 -66°; O4-C5-C6-N7 154°,5.56
3,C1-C2-O4-C5 -180°; C2-O4-C5-C6 171°; O4-C5-C6-N7 126°,6.64
4,C1-C2-O4-C5 180°; C2-O4-C5-C6 -180°; O4-C5-C6-N7 0°,8.24
5,C1-C2-O4-C5 178°; C2-O4-C5-C6 91°; O4-C5-C6-N7 2°,8.94

Cc1ccc(CC(=O)[C@@H]2CO2)cc1

conformer,shape,relative energy (kJ/mol)
1,C4-C5-C6-C7 116°; C5-C6-C7-O8 105°; C6-C7-C9-C10 61°,0.00
2,C4-C5-C6-C7 -62°; C5-C6-C7-O8 105°; C6-C7-C9-C10 59°,0.18
3,C4-C5-C6-C7 75°; C5-C6-C7-O8 -90°; C6-C7-C9-C10 58°,2.27
4,C4-C5-C6-C7 81°; C5-C6-C7-O8 -88°; C6-C7-C9-C10 58°,2.39
5,C4-C5-C6-C7 64°; C5-C6-C7-O8 -120°; C6-C7-C9-C10 -146°,9.11